# Bond strengths (computed, gas phase, 298.15 K, some bonds left out, machine-learned potential, ±2 kJ/mol)

## O=C(CCF)ON=CS

bond,radicals formed,bond dissociation enthalpy (kJ/mol)
C-F,[CH2]CC(=O)ON=CS + [F],473
C-H,O=C(CCF)ON=[C]S + [H],440
C-H,O=C(C[CH]F)ON=CS + [H],420
C-H,O=C([CH]CF)ON=CS + [H],401
C-C,O=[C]ON=CS + [CH2]CF,387
S-H,O=C(CCF)ON=C[S] + [H],368
C-C,[CH2]C(=O)ON=CS + [CH2]F,368
C-S,[CH]=NOC(=O)CCF + [SH],353
C-O,O=[C]CCF + [O]N=CS,318
N-O,[O]C(=O)CCF + [N]=CS,221

## O=C(CCF)ON=C[N+](=O)[O-]

bond,radicals formed,bond dissociation enthalpy (kJ/mol)
C-F,[CH2]CC(=O)ON=C[N+](=O)[O-] + [F],469
C-H,O=C(CCF)ON=[C][N+](=O)[O-] + [H],461
C-H,O=C(C[CH]F)ON=C[N+](=O)[O-] + [H],421
C-H,O=C([CH]CF)ON=C[N+](=O)[O-] + [H],400
C-C,O=[C]ON=C[N+](=O)[O-] + [CH2]CF,391
C-C,[CH2]C(=O)ON=C[N+](=O)[O-] + [CH2]F,364
C-O,O=[C]CCF + [O]N=C[N+](=O)[O-],291
C-N,[CH]=NOC(=O)CCF + O=[N+][O-],237
N-O,[O]C(=O)CCF + [N]=C[N+](=O)[O-],216

## O=C(CCc1ccccc1)ON=CCCO

bond,radicals formed,bond dissociation enthalpy (kJ/mol)
C-H,O=C(CCc1cc[c]cc1)ON=CCCO + [H],472
C-H,O=C(CCc1c[c]ccc1)ON=CCCO + [H],471
C-H,O=C(CCc1[c]cccc1)ON=CCCO + [H],471
O-H,[O]CCC=NOC(=O)CCc1ccccc1 + [H],450
C-C,[CH2]CC(=O)ON=CCCO + [c]1ccccc1,432
C-C,[CH]=NOC(=O)CCc1ccccc1 + [CH2]CO,419
C-O,[CH2]CC=NOC(=O)CCc1ccccc1 + [OH],405
C-H,O=C(CCc1ccccc1)ON=CC[CH]O + [H],399
C-H,O=C([CH]Cc1ccccc1)ON=CCCO + [H],394
C-C,O=[C]ON=CCCO + [CH2]Cc1ccccc1,390
C-H,O=C(C[CH]c1ccccc1)ON=CCCO + [H],383
C-H,O=C(CCc1ccccc1)ON=C[CH]CO + [H],370
C-C,[CH2]C=NOC(=O)CCc1ccccc1 + [CH2]O,319
C-O,O=[C]CCc1ccccc1 + [O]N=CCCO,318
C-C,[CH2]C(=O)ON=CCCO + [CH2]c1ccccc1,312
N-O,[O]C(=O)CCc1ccccc1 + [N]=CCCO,219